# Tautomers, computed (gas phase, 298.15 K, ±0.6 kcal/mol)

tautomer A	tautomer B	ΔH (A to B) (kcal/mol)	ΔG (A to B) (kcal/mol)
CC(=O)Nc1cnccc1C	CC(O)=Nc1cnccc1C	9.2	9.5
CC(=O)Nc1cnccc1C	C=C(O)Nc1cnccc1C	23.7	24.2
CC(C)c1cccc(CCC(=O)O)c1	CC(C)c1cccc(CC=C(O)O)c1	25.2	24.8
CN(CCN)C(=O)CC#N	CN(CCN)C(O)=CC#N	12.0	12.8
NC(=O)C1=NOCC1	N=C(O)C1=NOCC1	11.9	12.7
Nc1nonc1C=Nc1nn[nH]n1	Nc1nonc1C=Nc1nnn[nH]1	1.9	1.8
Nc1nonc1C=Nc1nn[nH]n1	N=c1[nH]onc1C=Nc1nnn[nH]1	26.2	26.0
CC(=O)CCC=Cc1ccco1	C=C(O)CCC=Cc1ccco1	11.7	12.3
CC(=O)CCC=Cc1ccco1	CC(O)=CCC=Cc1ccco1	9.8	10.3
CC(=O)NCC(N)C(=O)NCOC(C)=O	C=C(O)OCNC(=O)C(N)CNC(C)=O	26.0	26.5
CC(=O)NCC(N)C(=O)NCOC(C)=O	C=C(O)OCNC(O)=C(N)CN=C(C)O	62.3	64.3
CC(=O)NCC(N)C(=O)NCOC(C)=O	C=C(O)OCNC(=O)C(N)CN=C(C)O	38.6	40.8
CC(=O)NCC(N)C(=O)NCOC(C)=O	CC(=O)OCNC(=O)C(N)CN=C(C)O	12.2	12.2
CC1CC(C)C(=O)O1	CC1=C(O)OC(C)C1	24.2	23.4
C#CC(CC=O)CC(F)F	C#CC(C=CO)CC(F)F	8.8	8.8
CC(=O)NCNC(=O)C(F)CC(N)=O	CC(=O)NCNC(O)=C(F)C=C(N)O	47.8	48.5
CC(=O)NCNC(=O)C(F)CC(N)=O	C=C(O)NCNC(=O)C(F)CC(N)=O	28.4	28.3
CC(=O)NCNC(=O)C(F)CC(N)=O	CC(=O)NCN=C(O)C(F)CC(=N)O	34.0	34.6
CC(=O)NCNC(=O)C(F)CC(N)=O	C=C(O)NCN=C(O)C(F)CC(N)=O	41.7	42.6
C=C(COC=C[Si](C)(C)C)OC(C)=O	C=C(O)OC(=C)COC=C[Si](C)(C)C	25.9	26.2
CC(=O)OC1CCN(C(C)C)C(=O)C1	CC(=O)OC1C=C(O)N(C(C)C)CC1	21.9	21.9
CC(=O)OC1CCN(C(C)C)C(=O)C1	C=C(O)OC1CCN(C(C)C)C(=O)C1	27.9	28.4
CC(=O)OC1CCN(C(C)C)C(=O)C1	C=C(O)OC1C=C(O)N(C(C)C)CC1	49.2	50.0